Conformers (calculated, gas phase, atoms numbered as in the SMILES, hydrogens last, ±0.4 kJ/mol):

CCNS(=O)(=O)CC(C)(C)C:

conformer: shape, relative energy (kJ/mol)
1: C1-C2-N3-S4 -83°; C2-N3-S4-O5 151°; N3-S4-C7-C8 171°; S4-C7-C8-C9 49°, 0.00
2: C1-C2-N3-S4 75°; C2-N3-S4-O5 10°; N3-S4-C7-C8 180°; S4-C7-C8-C9 61°, 2.02
3: C1-C2-N3-S4 158°; C2-N3-S4-O5 -50°; N3-S4-C7-C8 78°; S4-C7-C8-C9 74°, 2.02
4: C1-C2-N3-S4 177°; C2-N3-S4-O5 20°; N3-S4-C7-C8 -79°; S4-C7-C8-C9 -72°, 2.96

CCNS(=O)(=O)CCc1ccccc1:

1: C1-C2-N3-S4 -171°; C2-N3-S4-O5 49°; N3-S4-C7-C8 -74°; S4-C7-C8-C9 63°; C7-C8-C9-C10 68°, 0.00
2: C1-C2-N3-S4 84°; C2-N3-S4-O5 -17°; N3-S4-C7-C8 66°; S4-C7-C8-C9 -178°; C7-C8-C9-C10 85°, 10.27
3: C1-C2-N3-S4 -174°; C2-N3-S4-O5 -19°; N3-S4-C7-C8 66°; S4-C7-C8-C9 -179°; C7-C8-C9-C10 85°, 11.11
4: C1-C2-N3-S4 -75°; C2-N3-S4-O5 -12°; N3-S4-C7-C8 63°; S4-C7-C8-C9 179°; C7-C8-C9-C10 -94°, 11.23
5: C1-C2-N3-S4 -162°; C2-N3-S4-O5 -176°; N3-S4-C7-C8 -63°; S4-C7-C8-C9 180°; C7-C8-C9-C10 88°, 12.44

CCNS(=O)(=O)CCl:

1: C1-C2-N3-S4 168°; C2-N3-S4-O5 -50°; N3-S4-C7-Cl8 54°, 0.00
2: C1-C2-N3-S4 -86°; C2-N3-S4-O5 144°; N3-S4-C7-Cl8 59°, 1.97
3: C1-C2-N3-S4 133°; C2-N3-S4-O5 -28°; N3-S4-C7-Cl8 -57°, 4.20
4: C1-C2-N3-S4 75°; C2-N3-S4-O5 10°; N3-S4-C7-Cl8 -60°, 5.97
5: C1-C2-N3-S4 -171°; C2-N3-S4-O5 -14°; N3-S4-C7-Cl8 62°, 6.07